Deprotonation enthalpies, computed (isolated molecules, 298.15 K, ±0.02 eV)

**Cc1cc(C(F)(F)F)cc(C(=O)c2ccc3ccccc3c2)c1O**

ion formed: atom, deprotonation enthalpy (eV)
- Cc1cc(C(F)(F)F)cc(C(=O)c2ccc3ccccc3c2)c1[O-]: O, 14.416

**N#Cc1cc2cccc(CN)c2[nH]1**

- N#Cc1cc2cccc(CN)c2[n-]1: N, 14.422

**C=CCOC(=O)NCc1ccccc1**

- C=CCOC(=O)[N-]Cc1ccccc1: N, 15.379

**CSC=CCOC(C)=O**

- [CH2-]C(=O)OCC=CSC: C, 16.005

**O=Cc1ccc(C=O)[nH]1**

- O=Cc1ccc(C=O)[n-]1: N, 14.378

**OCCc1nccnc1C(S)=CC1CCCCC1(Cl)B(O)O**

- OCCc1nccnc1C([S-])=CC1CCCCC1(Cl)B(O)O: S, 14.217
- [O-]B(O)C1(Cl)CCCCC1C=C(S)c1nccnc1CCO: O, 14.706

**CC(=O)Oc1cnccc1O**

- CC(=O)Oc1cnccc1[O-]: O, 14.397
- [CH2-]C(=O)Oc1cnccc1O: C, 14.983

**COC(=O)CNC(=O)NCC(=O)O**

- COC(=O)CNC(=O)NCC(=O)[O-]: O, 14.423
- COC(=O)C[N-]C(=O)NCC(=O)O: N, 14.705
- COC(=O)CNC(=O)[N-]CC(=O)O: N, 14.717
- COC(=O)[CH-]NC(=O)NCC(=O)O: C, 14.998
- COC(=O)CNC(=O)N[CH-]C(=O)O: C, 15.281

**CC(C)CNCO**

- CC(C)CNC[O-]: O, 16.100
- CC(C)C[N-]CO: N, 16.418

**CC(=O)c1cc(F)[nH]n1**

- [CH2-]C(=O)c1cc(F)[nH]n1: C, 15.807